**Proton affinities of C=Cc1cccc(-c2ccc(OC)cc2)c1, computed (isolated molecules, 298.15 K, ±0.03 eV)**

ion formed                      atom  proton affinity (eV)
C=Cc1cccc(-c2ccc([OH+]C)cc2)c1  O     8.212